Computed electron affinities of radicals (isolated molecules, 298.15 K, from a machine-learned potential, ±1.8 kJ/mol)

radical: anion; electron affinity (kJ/mol)
[NH]c1cscc1F: [NH-]c1cscc1F; 153.6
[NH]c1cscc1N: [NH-]c1cscc1N; 138.5
[NH]c1cscc1O: [NH-]c1cscc1O; 167.2
Nc1cscc1[O]: Nc1cscc1[O-]; 191.5